# Calculated enthalpies of isomers (gas phase, 298.15 K)

## C6H9NO2 (±1.7 kJ/mol)

{"isomer": "C#CC[C@H](NC)C(=O)O", "enthalpy_above_the_lowest_of_these_kj_per_mol": 0.0}
{"isomer": "CC#C[C@H](NC)C(=O)O", "enthalpy_above_the_lowest_of_these_kj_per_mol": 1.3}

## C11H14N2S (±3 kJ/mol)

{"isomer": "C=C(C)NC(=S)NCc1ccccc1", "enthalpy_above_the_lowest_of_these_kj_per_mol": 0.0}
{"isomer": "C=CCNC(=S)Nc1ccc(C)cc1", "enthalpy_above_the_lowest_of_these_kj_per_mol": 9.9}
{"isomer": "S=C(Nc1ccccc1)NC1CCC1", "enthalpy_above_the_lowest_of_these_kj_per_mol": 26.8}
{"isomer": "Cc1ccc(NC(=S)NC2CC2)cc1", "enthalpy_above_the_lowest_of_these_kj_per_mol": 37.0}
{"isomer": "C=C[C@H](N)S/C=C/c1ccc(N)cc1", "enthalpy_above_the_lowest_of_these_kj_per_mol": 73.6}
{"isomer": "C=C[C@H](N/C=C\\S)c1ccc(N)cc1", "enthalpy_above_the_lowest_of_these_kj_per_mol": 85.4}
{"isomer": "N#C[C@](N)(CC1CCC1)c1cccs1", "enthalpy_above_the_lowest_of_these_kj_per_mol": 97.7}
{"isomer": "C=C[C@H](S/C=C\\CN)c1ccncc1", "enthalpy_above_the_lowest_of_these_kj_per_mol": 128.3}

## C5H5F3O (±1.7 kJ/mol)

{"isomer": "O=C(C1CC1)C(F)(F)F", "enthalpy_above_the_lowest_of_these_kj_per_mol": 0.0}
{"isomer": "C=CC(=C)OC(F)(F)F", "enthalpy_above_the_lowest_of_these_kj_per_mol": 3.1}

## C5H8F2N2S (±1.9 kJ/mol)

{"isomer": "C=CCNC(=S)NC(F)F", "enthalpy_above_the_lowest_of_these_kj_per_mol": 0.0}
{"isomer": "CS[C@](N)(C#N)CC(F)F", "enthalpy_above_the_lowest_of_these_kj_per_mol": 3.8}
{"isomer": "CSC[C@](N)(C#N)C(F)F", "enthalpy_above_the_lowest_of_these_kj_per_mol": 7.5}
{"isomer": "FC(F)NC(=S)NC1CC1", "enthalpy_above_the_lowest_of_these_kj_per_mol": 20.0}

## C10H12O2 (±0.9 kJ/mol)

{"isomer": "O=C[C@H]1CC[C@@H](c2ccco2)C1", "enthalpy_above_the_lowest_of_these_kj_per_mol": 0.0}
{"isomer": "O=C[C@H]1CC[C@H](c2ccco2)C1", "enthalpy_above_the_lowest_of_these_kj_per_mol": 1.0}

## C6H9N (±0.7 kJ/mol)

{"isomer": "C#CCC/C=C\\N", "enthalpy_above_the_lowest_of_these_kj_per_mol": 0.0}
{"isomer": "C#CCC/C=C/N", "enthalpy_above_the_lowest_of_these_kj_per_mol": 2.7}

## C3H3FO (±0.6 kJ/mol)

{"isomer": "O=C/C=C/F", "enthalpy_above_the_lowest_of_these_kj_per_mol": 0.0}
{"isomer": "O=C/C=C\\F", "enthalpy_above_the_lowest_of_these_kj_per_mol": 4.3}

## C6H7BrO (±0.8 kJ/mol)

{"isomer": "C#C[C@H]1C[C@H](Br)CO1", "enthalpy_above_the_lowest_of_these_kj_per_mol": 0.0}
{"isomer": "C#C[C@H]1C[C@@H](Br)CO1", "enthalpy_above_the_lowest_of_these_kj_per_mol": 1.9}